Computed enthalpies of homolysis (gas phase, 298.15 K, from a machine-learned potential, ±0.5 kcal/mol)

NC(=O)c1cscc1Cc1ccccc1:

bond: radicals formed | enthalpy of homolysis (kcal/mol)
C-H: NC(=O)c1cscc1[CH]c1ccccc1 + hydrogen atom ([H]) | 84.2
C-C: [CH2]c1cscc1C(N)=O + phenyl radical ([c]1ccccc1) | 92.8
C-C: NC(=O)c1[c]csc1 + benzyl radical ([CH2]c1ccccc1) | 93.4
C-N: amino radical ([NH2]) + O=[C]c1cscc1Cc1ccccc1 | 97.6
C-C: N[C]=O + [c]1cscc1Cc1ccccc1 | 104.0
N-H: [NH]C(=O)c1cscc1Cc1ccccc1 + hydrogen atom ([H]) | 110.5
C-H: NC(=O)c1cscc1Cc1c[c]ccc1 + hydrogen atom ([H]) | 112.4
C-H: NC(=O)c1cscc1Cc1[c]cccc1 + hydrogen atom ([H]) | 112.5
C-H: NC(=O)c1cscc1Cc1cc[c]cc1 + hydrogen atom ([H]) | 112.8
C-H: NC(=O)c1[c]scc1Cc1ccccc1 + hydrogen atom ([H]) | 116.7
C-H: NC(=O)c1cs[c]c1Cc1ccccc1 + hydrogen atom ([H]) | 117.9

NC(=O)c1cscc1O:

O-H: NC(=O)c1cscc1[O] + hydrogen atom ([H]) | 84.6
C-N: amino radical ([NH2]) + O=[C]c1cscc1O | 101.3
C-C: N[C]=O + Oc1[c]csc1 | 110.5
N-H: [NH]C(=O)c1cscc1O + hydrogen atom ([H]) | 112.2
C-H: NC(=O)c1[c]scc1O + hydrogen atom ([H]) | 116.4
C-O: NC(=O)c1[c]csc1 + hydroxyl radical ([OH]) | 116.4
C-H: NC(=O)c1cs[c]c1O + hydrogen atom ([H]) | 120.2

NC(=O)c1cscc1[N+](=O)[O-]:

C-N: NC(=O)c1[c]csc1 + O=[N+][O-] | 70.1
C-N: amino radical ([NH2]) + O=[C]c1cscc1[N+](=O)[O-] | 100.2
C-C: N[C]=O + O=[N+]([O-])c1[c]csc1 | 102.6
N-H: [NH]C(=O)c1cscc1[N+](=O)[O-] + hydrogen atom ([H]) | 112.5
C-H: NC(=O)c1cs[c]c1[N+](=O)[O-] + hydrogen atom ([H]) | 119.4
C-H: NC(=O)c1[c]scc1[N+](=O)[O-] + hydrogen atom ([H]) | 120.0